Effects of one substituent, calculated (isolated molecules, 298.15 K, ±2 kJ/mol)

Bond dissociation enthalpy

{"substituent": "hydroxy", "molecule": "NC(CO)Cc1ccccc1", "product": "NC([CH]O)Cc1ccccc1 + [H]", "bond_dissociation_enthalpy_kj_per_mol": 395.4}
{"substituent": "2-furyl", "molecule": "NC(Cc1ccccc1)Cc1ccco1", "product": "NC([CH]c1ccco1)Cc1ccccc1 + [H]", "bond_dissociation_enthalpy_kj_per_mol": 364.6}
{"substituent": "nitro", "molecule": "NC(Cc1ccccc1)C[N+](=O)[O-]", "product": "NC([CH][N+](=O)[O-])Cc1ccccc1 + [H]", "bond_dissociation_enthalpy_kj_per_mol": 405.5}
{"substituent": "chloromethyl", "molecule": "NC(CCCl)Cc1ccccc1", "product": "NC([CH]CCl)Cc1ccccc1 + [H]", "bond_dissociation_enthalpy_kj_per_mol": 414.3}
{"substituent": "hydroxymethyl", "molecule": "NC(CCO)Cc1ccccc1", "product": "NC([CH]CO)Cc1ccccc1 + [H]", "bond_dissociation_enthalpy_kj_per_mol": 418.8}
{"substituent": "bromo", "molecule": "NC(CBr)Cc1ccccc1", "product": "NC([CH]Br)Cc1ccccc1 + [H]", "bond_dissociation_enthalpy_kj_per_mol": 415.3}
{"substituent": "H", "molecule": "CC(N)Cc1ccccc1", "product": "[CH2]C(N)Cc1ccccc1 + [H]", "bond_dissociation_enthalpy_kj_per_mol": 429.1}
{"substituent": "ethynyl", "molecule": "C#CCC(N)Cc1ccccc1", "product": "C#C[CH]C(N)Cc1ccccc1 + [H]", "bond_dissociation_enthalpy_kj_per_mol": 376.8}
{"substituent": "benzyl", "molecule": "NC(CCc1ccccc1)Cc1ccccc1", "product": "NC([CH]Cc1ccccc1)Cc1ccccc1 + [H]", "bond_dissociation_enthalpy_kj_per_mol": 413.0}
{"substituent": "isopropyl", "molecule": "CC(C)CC(N)Cc1ccccc1", "product": "CC(C)[CH]C(N)Cc1ccccc1 + [H]", "bond_dissociation_enthalpy_kj_per_mol": 416.4}
{"substituent": "vinyl", "molecule": "C=CCC(N)Cc1ccccc1", "product": "C=C[CH]C(N)Cc1ccccc1 + [H]", "bond_dissociation_enthalpy_kj_per_mol": 362.3}

{"substituent": "formyl", "molecule": "O=CN1CCN(O)CC1", "product": "O=CN1C[CH]N(O)CC1 + [H]", "bond_dissociation_enthalpy_kj_per_mol": 403.3}
{"substituent": "methylsulfonyl", "molecule": "CS(=O)(=O)N1CCN(O)CC1", "product": "CS(=O)(=O)N1C[CH]N(O)CC1 + [H]", "bond_dissociation_enthalpy_kj_per_mol": 405.7}
{"substituent": "hydroxymethyl", "molecule": "OCN1CCN(O)CC1", "product": "OCN1C[CH]N(O)CC1 + [H]", "bond_dissociation_enthalpy_kj_per_mol": 403.7}
{"substituent": "ethynyl", "molecule": "C#CN1CCN(O)CC1", "product": "C#CN1C[CH]N(O)CC1 + [H]", "bond_dissociation_enthalpy_kj_per_mol": 404.1}
{"substituent": "cyclopropyl", "molecule": "ON1CCN(C2CC2)CC1", "product": "ON1[CH]CN(C2CC2)CC1 + [H]", "bond_dissociation_enthalpy_kj_per_mol": 403.5}
{"substituent": "mercapto", "molecule": "ON1CCN(S)CC1", "product": "ON1[CH]CN(S)CC1 + [H]", "bond_dissociation_enthalpy_kj_per_mol": 403.3}
{"substituent": "cyano", "molecule": "N#CN1CCN(O)CC1", "product": "N#CN1C[CH]N(O)CC1 + [H]", "bond_dissociation_enthalpy_kj_per_mol": 404.5}
{"substituent": "amino", "molecule": "NN1CCN(O)CC1", "product": "NN1C[CH]N(O)CC1 + [H]", "bond_dissociation_enthalpy_kj_per_mol": 402.2}
{"substituent": "H", "molecule": "ON1CCNCC1", "product": "ON1[CH]CNCC1 + [H]", "bond_dissociation_enthalpy_kj_per_mol": 399.6}
{"substituent": "acetoxy", "molecule": "CC(=O)ON1CCN(O)CC1", "product": "CC(=O)ON1C[CH]N(O)CC1 + [H]", "bond_dissociation_enthalpy_kj_per_mol": 401.2}
{"substituent": "carbamoyl", "molecule": "NC(=O)N1CCN(O)CC1", "product": "NC(=O)N1C[CH]N(O)CC1 + [H]", "bond_dissociation_enthalpy_kj_per_mol": 402.3}
{"substituent": "methoxycarbonyl", "molecule": "COC(=O)N1CCN(O)CC1", "product": "COC(=O)N1C[CH]N(O)CC1 + [H]", "bond_dissociation_enthalpy_kj_per_mol": 404.6}

Deprotonation enthalpy

{"substituent": "dimethylamino", "molecule": "CN(C)c1cc(C(N)=O)n[nH]1", "product": "CN(C)c1cc(C(N)=O)n[n-]1", "deprotonation_enthalpy_kj_per_mol": 1424.5}
{"substituent": "nitro", "molecule": "NC(=O)c1cc([N+](=O)[O-])[nH]n1", "product": "NC(=O)c1cc([N+](=O)[O-])[n-]n1", "deprotonation_enthalpy_kj_per_mol": 1346.8}
{"substituent": "hydroxy", "molecule": "NC(=O)c1cc(O)[nH]n1", "product": "NC(=O)c1cc(O)[n-]n1", "deprotonation_enthalpy_kj_per_mol": 1408.4}
{"substituent": "methoxycarbonyl", "molecule": "COC(=O)c1cc(C(N)=O)n[nH]1", "product": "COC(=O)c1cc(C(N)=O)n[n-]1", "deprotonation_enthalpy_kj_per_mol": 1399.8}
{"substituent": "methylthio", "molecule": "CSc1cc(C(N)=O)n[nH]1", "product": "CSc1cc(C(N)=O)n[n-]1", "deprotonation_enthalpy_kj_per_mol": 1411.7}
{"substituent": "methoxy", "molecule": "COc1cc(C(N)=O)n[nH]1", "product": "COc1cc(C(N)=O)n[n-]1", "deprotonation_enthalpy_kj_per_mol": 1420.3}
{"substituent": "H", "molecule": "NC(=O)c1cc[nH]n1", "product": "NC(=O)c1cc[n-]n1", "deprotonation_enthalpy_kj_per_mol": 1428.8}
{"substituent": "methoxymethyl", "molecule": "COCc1cc(C(N)=O)n[nH]1", "product": "COCc1cc(C(N)=O)n[n-]1", "deprotonation_enthalpy_kj_per_mol": 1416.0}
{"substituent": "formyl", "molecule": "NC(=O)c1cc(C=O)[nH]n1", "product": "NC(=O)c1cc(C=O)[n-]n1", "deprotonation_enthalpy_kj_per_mol": 1378.0}
{"substituent": "ethyl", "molecule": "CCc1cc(C(N)=O)n[nH]1", "product": "CCc1cc(C(N)=O)n[n-]1", "deprotonation_enthalpy_kj_per_mol": 1430.2}